Calculated geometry (gas phase, Å, at the energy minimum)

**C=C[C@@H]1C[C@H](OCB(O)O)[C@@](C)(Cl)C1, C9H16BClO3**

Rotational constants (GHz): 0.982, 0.311, 0.262

30
C=C[C@@H]1C[C@H](OCB(O)O)[C@@](C)(Cl)C1
C -2.05 -1.20 -3.96
C -1.98 -0.59 -2.77
C -0.73 -0.41 -1.98
C -0.80 -1.00 -0.57
C 0.43 -0.40 0.10
O 0.34 -0.52 1.50
C 1.60 -0.44 2.17
B 1.33 -0.56 3.73
O 0.06 -0.73 4.18
O 2.32 -0.51 4.66
C 0.47 1.07 -0.43
C -0.01 2.08 0.59
Cl 2.18 1.49 -0.87
C -0.40 1.06 -1.69
H -2.98 -1.30 -4.49
H -1.16 -1.61 -4.43
H -2.89 -0.19 -2.33
H 0.10 -0.87 -2.52
H -1.70 -0.64 -0.06
H -0.79 -2.08 -0.54
H 1.32 -0.92 -0.26
H 2.11 0.50 1.93
H 2.26 -1.24 1.82
H -0.54 -0.75 3.43
H 3.19 -0.39 4.28
H -1.01 1.81 0.92
H 0.64 2.12 1.46
H -0.05 3.07 0.14
H 0.07 1.56 -2.53
H -1.33 1.59 -1.47

**C=C[C@@H]1C[C@H](OCB(O)O)[C@](C)(Cl)C1, C9H16BClO3**

Rotational constants (GHz): 0.971, 0.323, 0.286

30
C=C[C@@H]1C[C@H](OCB(O)O)[C@](C)(Cl)C1
C 3.75 2.29 0.21
C 2.58 1.75 0.58
C 2.03 0.47 0.03
C 0.67 0.67 -0.66
C -0.17 -0.52 -0.22
O -1.56 -0.36 -0.31
C -2.07 -0.34 -1.64
B -3.61 -0.03 -1.54
O -4.17 0.27 -0.34
O -4.37 -0.05 -2.67
C 0.26 -0.76 1.23
C -0.21 -2.08 1.80
Cl -0.41 0.57 2.26
C 1.77 -0.59 1.14
H 4.10 3.22 0.63
H 4.38 1.81 -0.53
H 1.97 2.25 1.32
H 2.76 0.07 -0.68
H 0.19 1.58 -0.31
H 0.77 0.75 -1.74
H 0.13 -1.42 -0.78
H -1.56 0.43 -2.24
H -1.88 -1.30 -2.13
H -3.50 0.24 0.34
H -5.28 0.18 -2.50
H 0.18 -2.90 1.20
H -1.30 -2.13 1.80
H 0.15 -2.20 2.83
H 2.20 -0.32 2.10
H 2.20 -1.55 0.84

**O=S(=O)(Nc1cccc2c1CC2)[C@@H]1CNC[C@@H]2OCC[C@H]2C1, C16H22N2O3S**

Rotational constants (GHz): 0.325, 0.288, 0.194

44
O=S(=O)(Nc1cccc2c1CC2)[C@@H]1CNC[C@@H]2OCC[C@H]2C1
O -2.91 -1.06 2.76
S -1.93 -1.52 1.83
O -1.80 -2.91 1.51
N -2.26 -0.72 0.44
C -1.72 -0.92 -0.85
C -1.41 -2.18 -1.38
C -0.90 -2.31 -2.67
C -0.67 -1.21 -3.51
C -1.00 0.02 -2.97
C -1.50 0.16 -1.69
C -1.57 1.68 -1.77
C -1.01 1.52 -3.23
C -0.34 -0.95 2.42
C -0.46 0.50 2.90
N 0.82 1.07 3.27
C 1.45 1.86 2.22
C 2.09 0.95 1.20
O 2.60 1.74 0.13
C 2.60 0.95 -1.07
C 1.97 -0.39 -0.71
C 1.15 -0.04 0.53
C 0.78 -1.23 1.40
H -2.66 0.19 0.61
H -1.58 -3.06 -0.78
H -0.67 -3.30 -3.03
H -0.27 -1.34 -4.50
H -2.57 2.11 -1.72
H -0.92 2.21 -1.08
H -1.68 1.85 -4.01
H -0.03 1.97 -3.38
H -0.19 -1.60 3.29
H -1.13 0.51 3.76
H -0.94 1.11 2.12
H 0.71 1.63 4.10
H 0.73 2.51 1.70
H 2.21 2.50 2.67
H 2.90 0.40 1.69
H 2.01 1.49 -1.82
H 3.62 0.86 -1.43
H 1.36 -0.80 -1.51
H 2.73 -1.12 -0.44
H 0.26 0.50 0.21
H 1.67 -1.54 1.95
H 0.49 -2.08 0.78

**C(=C/c1cccc2ncoc12)/C=C/[C@@H]1CCCCN1, C16H18N2O**

Rotational constants (GHz): 0.825, 0.149, 0.139

37
C(=C/c1cccc2ncoc12)/C=C/[C@@H]1CCCCN1
C -1.42 1.90 -0.72
C -1.94 1.43 -1.86
C -1.50 0.24 -2.60
C -0.16 -0.10 -2.82
C 0.21 -1.25 -3.55
C -0.73 -2.11 -4.09
C -2.07 -1.77 -3.90
N -3.24 -2.41 -4.32
C -4.17 -1.65 -3.85
O -3.78 -0.55 -3.15
C -2.41 -0.63 -3.18
C -0.36 1.28 0.06
C 0.15 1.84 1.17
C 1.21 1.25 2.05
C 1.73 -0.11 1.59
C 2.78 -0.64 2.56
C 2.22 -0.67 3.98
C 1.67 0.70 4.37
N 0.69 1.23 3.42
H -1.84 2.81 -0.30
H -2.80 1.95 -2.28
H 0.61 0.55 -2.45
H 1.26 -1.45 -3.69
H -0.45 -2.99 -4.65
H -5.24 -1.78 -3.95
H -0.01 0.31 -0.26
H -0.23 2.81 1.49
H 2.06 1.94 2.06
H 0.89 -0.82 1.53
H 2.15 -0.03 0.58
H 3.65 0.03 2.54
H 3.12 -1.62 2.26
H 2.98 -0.99 4.69
H 1.41 -1.41 4.03
H 2.50 1.41 4.42
H 1.21 0.67 5.35
H -0.14 0.66 3.44